# Calculated geometry (gas phase, Å, at the energy minimum)

20
C7H10BrNO
O -1.5268 -1.6136 0.2360
H 1.5982 1.3971 2.4579
H -2.0804 0.9442 0.3249
C 1.2116 1.2992 1.4441
H -0.4293 -0.0367 1.8729
H -0.9209 2.1574 -0.2004
H 1.0670 -2.1535 -1.2143
C -0.7726 -1.2808 -0.6499
H 1.3881 2.2487 0.9370
C -0.5562 0.1997 -0.9503
C 0.0123 -2.2557 -1.4763
N 2.5959 -0.5730 0.2439
H 0.4707 0.3733 -1.2590
H -0.7452 1.6549 2.1969
C 2.0031 0.2654 0.7761
Br -1.5955 0.5688 -2.5713
H -0.0908 -2.0285 -2.5361
H -0.3228 -3.2669 -1.2702
C -0.2854 0.9701 1.4844
C -1.0211 1.1299 0.1535
SMILES: CC(=O)[C@@H](Br)CCCC#N